**Computed tautomeric equilibria (isolated molecules, 298.15 K, ±2 kJ/mol)**

tautomer A	tautomer B	ΔH (A to B) (kJ/mol)	ΔG (A to B) (kJ/mol)	B at equilibrium (%)
COC1=CC(=Cc2ccccc2)NC=C1	COc1ccnc(Cc2ccccc2)c1	-72	-72	>99
COc1ccnc(N=C(C)O)c1	COc1ccnc(NC(C)=O)c1	-26	-30	>99
COc1cc[nH]c(=NC(C)=O)c1	COc1ccnc(NC(C)=O)c1	-31	-34	>99
C=C(O)Nc1cc(OC)ccn1	COc1ccnc(NC(C)=O)c1	-92	-95	>99
C=C(O)N=c1cc(OC)cc[nH]1	COc1ccnc(NC(C)=O)c1	-138	-142	>99
C=C(O)Oc1cc(OC)ccn1	COc1ccnc(OC(C)=O)c1	-83	-88	>99
COc1cc[nH]c(=S)c1	COc1ccnc(S)c1	1	-1	60
CS(=O)(=O)c1cc(=S)cc[nH]1	CS(=O)(=O)c1cc(S)ccn1	-32	-34	>99
CS(=O)(=O)C1=NC=CC(=S)C1	CS(=O)(=O)c1cc(S)ccn1	-104	-103	>99
CS(=O)(=O)c1ccnc(C(=N)O)c1	CS(=O)(=O)c1ccnc(C(N)=O)c1	-56	-57	>99
C=C(O)c1ccnc(SC)c1	CSc1cc(C(C)=O)ccn1	-47	-49	>99
CSc1cc(=N)cc[nH]1	CSc1cc(N)ccn1	-80	-79	>99
CSc1cc(=NC(C)=O)cc[nH]1	CSc1cc(NC(C)=O)ccn1	-77	-78	>99
C=C(O)N=c1cc[nH]c(SC)c1	CSc1cc(NC(C)=O)ccn1	-158	-160	>99
C=C(O)Nc1ccnc(SC)c1	CSc1cc(NC(C)=O)ccn1	-98	-100	>99
CSc1cc(N=C(C)O)ccn1	CSc1cc(NC(C)=O)ccn1	-41	-43	>99
C=C(O)c1cc(SC)ccn1	CSc1ccnc(C(C)=O)c1	-36	-39	>99
C=C1C=C(SC)C=CN1	CSc1ccnc(C)c1	-98	-99	>99
CSC1=CC(=Cc2ccccc2)NC=C1	CSc1ccnc(Cc2ccccc2)c1	-78	-76	>99